# Geometry and vibrations (computed, gas phase, Å, at the energy minimum)

## Nc1ccc([C@@H]2N[C@@H]2[C@H]2CO2)cc1, C10H12N2O

Vibrational wavenumbers, cm⁻¹: 30, 54, 82, 138, 163, 242, 264, 269, 343, 370, 412, 418, 499, 516, 589, 602, 633, 651, 721, 744, 809, 834, 844, 855, 860, 901, 917, 948, 961, 983, 985, 1033, 1046, 1088, 1102, 1114, 1142, 1158, 1168, 1175, 1192, 1200, 1238, 1263, 1294, 1304, 1330, 1352, 1408, 1443, 1467, 1483, 1528, 1564, 1632, 1658, 1676, 3120, 3127, 3131, 3144, 3163, 3171, 3181, 3202, 3227, 3538, 3567, 3669
Zero-point energy: 130.0 kcal/mol
Entropy at 298.15 K (vibrations below 60 cm^-1 counted as 60): 442.9 J/(mol K)
Rotational constants (GHz): 1.669, 0.469, 0.436

25
C10H12N2O
H -0.05 1.94 2.10
C -0.08 -1.53 2.06
C -0.03 0.88 0.19
O 0.70 -2.60 2.61
C 0.97 0.57 -0.73
H -1.14 -1.76 1.99
C 0.84 -2.28 1.22
H -2.12 1.33 0.42
N -0.90 0.62 -3.92
C 0.68 0.46 -2.08
N 1.51 0.42 2.14
H 1.47 0.23 -2.78
C -1.62 0.98 -1.63
H -2.64 1.15 -1.98
H -0.27 0.04 -4.45
C -1.33 1.09 -0.28
H -0.08 0.02 3.58
H 1.78 -1.82 0.95
C 0.24 -0.17 2.56
H 1.90 0.98 2.88
H -1.86 0.39 -4.13
C -0.62 0.66 -2.55
H 1.97 0.41 -0.37
C 0.26 1.01 1.65
H 0.44 -3.03 0.54

## Nc1ccc([C@@H]2N[C@H]2[C@@H]2CO2)cc1, C10H12N2O

Vibrational wavenumbers, cm⁻¹: 22, 55, 76, 100, 158, 228, 264, 282, 318, 374, 409, 418, 454, 491, 517, 567, 631, 650, 721, 779, 832, 833, 839, 854, 868, 894, 900, 960, 972, 977, 1028, 1034, 1052, 1095, 1102, 1140, 1144, 1155, 1170, 1184, 1197, 1231, 1261, 1274, 1289, 1307, 1312, 1332, 1355, 1415, 1466, 1509, 1545, 1566, 1628, 1657, 1675, 3110, 3133, 3141, 3152, 3169, 3171, 3185, 3189, 3206, 3502, 3567, 3670
Zero-point energy: 129.7 kcal/mol
Entropy at 298.15 K (vibrations below 60 cm^-1 counted as 60): 449.4 J/(mol K)
Rotational constants (GHz): 2.408, 0.350, 0.317

25
C10H12N2O
C -1.58 0.83 4.08
N 1.84 -2.30 -3.51
H 1.84 0.36 -3.56
H 1.97 -1.89 -4.43
C -0.58 1.16 0.32
H 0.04 -0.04 2.04
C 1.20 -1.46 -2.60
C -0.06 -1.14 -0.57
C 1.30 -0.07 -2.72
H -0.60 -1.57 0.27
C 0.72 0.76 -1.78
N 0.30 1.97 1.19
C -0.49 0.86 1.76
H -2.08 1.43 4.83
O -2.45 0.23 3.11
H 0.43 -3.06 -1.40
H -2.06 2.21 2.44
H 1.45 -3.22 -3.57
C 0.51 -1.98 -1.51
C 0.03 0.24 -0.68
H -1.44 1.72 -0.02
H -0.78 0.19 4.44
H 1.26 1.66 1.06
C -1.57 1.27 2.69
H 0.81 1.84 -1.89

## Nc1ccc([C@@H]2N[C@H]2[C@H]2CO2)cc1, C10H12N2O

Vibrational wavenumbers, cm⁻¹: 43, 60, 69, 135, 186, 202, 246, 265, 339, 373, 416, 420, 457, 529, 563, 626, 643, 650, 732, 767, 786, 828, 842, 850, 885, 891, 903, 954, 958, 979, 1030, 1036, 1082, 1096, 1109, 1112, 1142, 1152, 1169, 1179, 1192, 1214, 1239, 1270, 1299, 1303, 1331, 1354, 1364, 1435, 1462, 1492, 1533, 1564, 1634, 1658, 1676, 3116, 3136, 3143, 3148, 3165, 3170, 3182, 3195, 3214, 3483, 3564, 3666
Zero-point energy: 130.0 kcal/mol
Entropy at 298.15 K (vibrations below 60 cm^-1 counted as 60): 445.7 J/(mol K)
Rotational constants (GHz): 3.155, 0.333, 0.315

25
C10H12N2O
C -1.88 -2.44 3.24
C 0.38 2.26 -1.90
C -0.14 1.76 -0.71
H -0.91 2.31 -0.19
C -1.99 -1.61 2.04
H -0.76 -1.96 0.28
H 1.72 -1.04 -0.43
C 1.34 -0.12 -0.85
H 0.01 3.20 -2.30
C -0.82 -1.34 1.16
H -2.96 -1.53 1.56
H 0.32 -0.92 2.78
C 1.85 0.37 -2.04
N 1.94 2.10 -3.75
H 1.32 2.70 -4.26
H 2.64 -0.17 -2.55
C 0.33 0.56 -0.17
H -0.91 -2.88 3.48
H -2.75 -2.96 3.62
O -1.93 -1.01 3.34
N 0.47 -1.04 1.78
H 2.35 1.40 -4.35
H -0.75 0.76 1.72
C 1.38 1.57 -2.58
C -0.26 0.03 1.08

## Nc1ccc([C@@H]2N[C@@H]2CO)cc1, C9H12N2O

Vibrational wavenumbers, cm⁻¹: 42, 51, 102, 155, 195, 248, 274, 341, 347, 382, 395, 419, 470, 498, 535, 604, 632, 650, 726, 762, 818, 834, 844, 853, 918, 942, 962, 983, 990, 1008, 1033, 1078, 1091, 1118, 1142, 1165, 1178, 1195, 1217, 1260, 1278, 1304, 1332, 1352, 1363, 1407, 1430, 1464, 1482, 1513, 1563, 1630, 1658, 1676, 3052, 3109, 3135, 3152, 3162, 3172, 3181, 3203, 3535, 3567, 3669, 3808
Zero-point energy: 126.7 kcal/mol
Entropy at 298.15 K (vibrations below 60 cm^-1 counted as 60): 433.2 J/(mol K)
Rotational constants (GHz): 1.849, 0.564, 0.523

24
C9H12N2O
H 0.30 -3.11 0.43
C 0.73 -1.11 -0.21
H -0.79 1.71 1.28
H 1.62 3.21 -0.09
H 3.08 1.71 -1.11
C 1.12 1.84 1.56
C -0.11 -2.19 0.03
H -3.03 -0.85 -1.01
N -2.31 -3.22 -0.06
H 0.93 1.76 -1.91
C 1.52 2.16 0.15
H -1.98 -3.87 0.64
H -3.28 -2.99 0.08
C 0.23 0.08 -0.73
H -1.55 1.06 -1.43
C -1.47 -2.12 -0.25
O -0.21 2.26 1.82
N 2.47 1.22 -0.47
H 1.25 0.77 1.74
C -1.98 -0.93 -0.78
C -1.14 0.15 -1.02
C 1.09 1.27 -0.96
H 1.75 2.38 2.27
H 1.78 -1.18 0.02

## Nc1ccc([C@@H]2N[C@@H]2Cc2ccccc2)cc1, C15H16N2

Vibrational wavenumbers, cm⁻¹: 15, 24, 56, 73, 92, 157, 193, 246, 271, 310, 325, 365, 366, 394, 412, 414, 471, 504, 524, 571, 605, 628, 637, 650, 712, 719, 752, 758, 814, 824, 830, 838, 848, 860, 889, 931, 938, 954, 968, 988, 998, 1004, 1019, 1032, 1050, 1066, 1087, 1101, 1124, 1148, 1165, 1173, 1193, 1200, 1204, 1216, 1234, 1260, 1291, 1307, 1332, 1337, 1341, 1358, 1364, 1409, 1444, 1472, 1487, 1490, 1533, 1564, 1632, 1632, 1654, 1658, 1677, 3038, 3090, 3136, 3146, 3166, 3167, 3168, 3172, 3183, 3184, 3185, 3193, 3205, 3497, 3567, 3669
Zero-point energy: 174.3 kcal/mol
Entropy at 298.15 K (vibrations below 60 cm^-1 counted as 60): 503.0 J/(mol K)
Rotational constants (GHz): 0.684, 0.351, 0.259

33
C15H16N2
H 2.88 -2.83 0.22
H -1.22 0.33 2.09
C -0.08 -1.55 -0.80
C -2.38 1.31 0.60
H 3.07 -0.50 -0.83
C -1.17 2.76 -0.88
H -0.53 -0.61 -1.09
H 1.12 1.10 2.66
C 0.01 2.45 -0.21
C -2.38 2.19 -0.49
C 1.27 -1.58 -0.43
C -0.84 -2.72 -0.78
H 2.55 2.12 0.33
H -3.57 3.32 -1.69
C 1.08 -3.96 -0.04
C 2.08 -0.31 -0.41
H -3.31 0.86 0.92
H 1.60 0.44 -1.03
N 2.59 1.63 1.22
C -0.26 -3.92 -0.40
H 2.74 -0.46 1.68
C 1.84 -2.79 -0.05
H -0.85 -4.83 -0.39
N -3.56 2.44 -1.20
H 1.54 -4.89 0.25
C 0.02 1.57 0.86
C 1.25 1.16 1.59
C 2.24 0.22 0.99
H -1.88 -2.68 -1.07
H 0.92 2.93 -0.54
H -1.16 3.45 -1.72
H -4.40 2.32 -0.65
C -1.20 1.02 1.26